# Enthalpies of isomers (calculated, gas phase, 298.15 K)

## C4H5BrO2S (±0.016 eV)

{"isomer": "O=C1O[C@@H](Br)C[C@@H]1S", "enthalpy_above_the_lowest_of_these_ev": 0.000}
{"isomer": "O=C(O)CC(=S)CBr", "enthalpy_above_the_lowest_of_these_ev": 0.170}
{"isomer": "CS(=O)(=O)[C@@H]1C=C1Br", "enthalpy_above_the_lowest_of_these_ev": 3.128}

## C11H15N3O (±0.03 eV)

{"isomer": "CC(=O)Nc1ncnc2c1CCCCC2", "enthalpy_above_the_lowest_of_these_ev": 0.000}
{"isomer": "C=Cc1cc(C(C)C)nc(NC(C)=O)n1", "enthalpy_above_the_lowest_of_these_ev": 0.352}
{"isomer": "O=C(NC1NCCCN1)c1ccccc1", "enthalpy_above_the_lowest_of_these_ev": 0.548}
{"isomer": "C=C(c1cccnc1NC(C)=O)N(C)C", "enthalpy_above_the_lowest_of_these_ev": 1.109}
{"isomer": "CC(=O)NCN(C)/C=C/c1ccncc1", "enthalpy_above_the_lowest_of_these_ev": 1.179}
{"isomer": "CN(C)[C@@H]1C(=O)N[C@H]1c1ccc(N)cc1", "enthalpy_above_the_lowest_of_these_ev": 1.432}
{"isomer": "CN(C)[C@@H]1c2cccnc2CN[C@@H]1C=O", "enthalpy_above_the_lowest_of_these_ev": 1.888}
{"isomer": "c1cnc(C[C@@H]2O[C@H]3CCNC[C@H]32)cn1", "enthalpy_above_the_lowest_of_these_ev": 2.353}

## C13H14N2O2S (±0.03 eV)

{"isomer": "CCc1cccc(OC)c1NC(=O)c1cncs1", "enthalpy_above_the_lowest_of_these_ev": 0.000}
{"isomer": "O=C(Cc1cc(O)ccc1CCS)c1ccn[nH]1", "enthalpy_above_the_lowest_of_these_ev": 0.259}

## C11H19Cl (±0.01 eV)

{"isomer": "C=C[C@@H](CCl)C[C@@H](C=C)C(C)C", "enthalpy_above_the_lowest_of_these_ev": 0.000}
{"isomer": "C=C[C@@H](CCl)C[C@H](C=C)C(C)C", "enthalpy_above_the_lowest_of_these_ev": 0.013}

## C10H13BrOS (±0.01 eV)

{"isomer": "C[S@@](=O)[C@@H](Br)CCc1ccccc1", "enthalpy_above_the_lowest_of_these_ev": 0.000}
{"isomer": "C[S@@](=O)[C@H](Br)CCc1ccccc1", "enthalpy_above_the_lowest_of_these_ev": 0.046}

## C8H7BrN2O3 (±0.01 eV)

{"isomer": "O=[N+]([O-])c1ccc(C/C(Br)=N/O)cc1", "enthalpy_above_the_lowest_of_these_ev": 0.000}
{"isomer": "O=[N+]([O-])c1ccc(C/C(Br)=N\\O)cc1", "enthalpy_above_the_lowest_of_these_ev": 0.113}

## C14H20O2S (±0.03 eV)

{"isomer": "OCC[C@@H]1CSC[C@@H]([C@@H](O)c2ccccc2)C1", "enthalpy_above_the_lowest_of_these_ev": 0.000}
{"isomer": "C[C@@H]1CC[C@@H]2CSc3occc3[C@H]2C[C@H]1CO", "enthalpy_above_the_lowest_of_these_ev": 0.725}

## C16H19N5O3 (±0.015 eV)

{"isomer": "CC(=O)C[C@@H]1CC[C@H]1[C@@H](CCc1cncc2nncnc12)[N+](=O)[O-]", "enthalpy_above_the_lowest_of_these_ev": 0.000}
{"isomer": "CC(=O)C[C@@H]1CC[C@H]1[C@H](CCc1cncc2nncnc12)[N+](=O)[O-]", "enthalpy_above_the_lowest_of_these_ev": 0.048}
{"isomer": "CC(=O)C[C@@H]1CC[C@@H]1[C@H](CCc1cncc2nncnc12)[N+](=O)[O-]", "enthalpy_above_the_lowest_of_these_ev": 0.143}
{"isomer": "CC(=O)C[C@@H]1CC[C@@H]1[C@@H](CCc1cncc2nncnc12)[N+](=O)[O-]", "enthalpy_above_the_lowest_of_these_ev": 0.155}